# Calculated electron affinities of radicals (gas phase, 298.15 K, machine-learned potential, ±0.02 eV)

{"radical": "CS(=O)(=O)[CH]SCc1ccccc1", "anion": "CS(=O)(=O)[CH-]SCc1ccccc1", "electron_affinity_ev": 2.424}
{"radical": "CS(=O)(=O)[CH]SCCN", "anion": "CS(=O)(=O)[CH-]SCCN", "electron_affinity_ev": 2.435}
{"radical": "[CH2]S(=O)(=O)CSCCN", "anion": "[CH2-]S(=O)(=O)CSCCN", "electron_affinity_ev": 2.450}
{"radical": "[CH2]S(=O)(=O)CSCc1ccccc1", "anion": "[CH2-]S(=O)(=O)CSCc1ccccc1", "electron_affinity_ev": 2.473}
{"radical": "CS(=O)(=O)[CH]SCS", "anion": "CS(=O)(=O)[CH-]SCS", "electron_affinity_ev": 2.557}
{"radical": "CS(=O)(=O)[CH]SCCO", "anion": "CS(=O)(=O)[CH-]SCCO", "electron_affinity_ev": 2.591}
{"radical": "[CH2]S(=O)(=O)CSCS", "anion": "[CH2-]S(=O)(=O)CSCS", "electron_affinity_ev": 2.613}
{"radical": "CS(=O)(=O)[CH]SCCl", "anion": "CS(=O)(=O)[CH-]SCCl", "electron_affinity_ev": 2.622}
{"radical": "[CH2]S(=O)(=O)CSCCl", "anion": "[CH2-]S(=O)(=O)CSCCl", "electron_affinity_ev": 2.631}
{"radical": "[CH2]S(=O)(=O)CSCCO", "anion": "[CH2-]S(=O)(=O)CSCCO", "electron_affinity_ev": 2.656}
{"radical": "[CH2]S(=O)(=O)CSC[N+](=O)[O-]", "anion": "[CH2-]S(=O)(=O)CSC[N+](=O)[O-]", "electron_affinity_ev": 2.823}
{"radical": "CS(=O)(=O)[CH]SC[N+](=O)[O-]", "anion": "CS(=O)(=O)[CH-]SC[N+](=O)[O-]", "electron_affinity_ev": 2.882}
{"radical": "CS(=O)(=O)CSCC[O]", "anion": "CS(=O)(=O)CSCC[O-]", "electron_affinity_ev": 2.891}
{"radical": "CS(=O)(=O)CSC[S]", "anion": "CS(=O)(=O)CSC[S-]", "electron_affinity_ev": 2.998}